**Enthalpies of homolysis, calculated (gas phase, 298.15 K, some bonds left out, ±2 kJ/mol)**

C=C=CCB(O)O:

bond: radicals formed; enthalpy of homolysis (kJ/mol)
C-C: [CH]=C=C + [CH2]B(O)O; 318.9
C-B: [CH2]C=C=C + O[B]O; 384.1
B-O: C=C=CC[B]O + [OH]; 629.6
C-H: [CH]=C=CCB(O)O + [H]; 371.7
C-H: C=C=[C]CB(O)O + [H]; 360.2
C-H: C=C=C[CH]B(O)O + [H]; 349.8
O-H: C=C=CCB([O])O + [H]; 480.4

COC(=O)PCOc1ccccc1:

C-O: C[O] + O=[C]PCOc1ccccc1; 391.4
C-P: CO[C]=O + [PH]COc1ccccc1; 306.6
C-P: COC(=O)[PH] + [CH2]Oc1ccccc1; 290.4
C-O: [CH2]PC(=O)OC + [O]c1ccccc1; 253.2
C-O: COC(=O)PC[O] + [c]1ccccc1; 401.0
C-H: [CH2]OC(=O)PCOc1ccccc1 + [H]; 417.2
P-H: COC(=O)[P]COc1ccccc1 + [H]; 347.8
C-H: COC(=O)P[CH]Oc1ccccc1 + [H]; 387.0
C-H: COC(=O)PCOc1[c]cccc1 + [H]; 471.1
C-H: COC(=O)PCOc1c[c]ccc1 + [H]; 470.7
C-H: COC(=O)PCOc1cc[c]cc1 + [H]; 475.8

NCC(N)C(=O)OCCc1ccccc1:

C-N: [NH2] + [CH2]C(N)C(=O)OCCc1ccccc1; 368.6
C-C: [CH2]N + N[CH]C(=O)OCCc1ccccc1; 273.6
C-N: NC[CH]C(=O)OCCc1ccccc1 + [NH2]; 348.5
C-C: N[CH]CN + O=[C]OCCc1ccccc1; 361.0
C-O: NCC(N)[C]=O + [O]CCc1ccccc1; 418.4
C-C: [CH2]OC(=O)C(N)CN + [CH2]c1ccccc1; 330.2
C-C: [CH2]COC(=O)C(N)CN + [c]1ccccc1; 438.0
N-H: [NH]CC(N)C(=O)OCCc1ccccc1 + [H]; 420.3
C-H: N[CH]C(N)C(=O)OCCc1ccccc1 + [H]; 384.5
C-H: NC[C](N)C(=O)OCCc1ccccc1 + [H]; 336.7
N-H: [NH]C(CN)C(=O)OCCc1ccccc1 + [H]; 421.3
C-H: NCC(N)C(=O)O[CH]Cc1ccccc1 + [H]; 418.4
C-H: NCC(N)C(=O)OC[CH]c1ccccc1 + [H]; 382.5
C-H: NCC(N)C(=O)OCCc1[c]cccc1 + [H]; 469.6
C-H: NCC(N)C(=O)OCCc1c[c]ccc1 + [H]; 470.5
C-H: NCC(N)C(=O)OCCc1cc[c]cc1 + [H]; 471.9

CC(=O)NCOC=COC(C)=O:

C-C: [CH3] + CC(=O)OC=COCN[C]=O; 373.9
C-N: C[C]=O + CC(=O)OC=COC[NH]; 409.0
C-N: CC([NH])=O + [CH2]OC=COC(C)=O; 406.3
C-O: [CH2]NC(C)=O + CC(=O)OC=C[O]; 234.4
C-O: CC(=O)NC[O] + [CH]=COC(C)=O; 418.5
C-O: [CH]=COCNC(C)=O + CC([O])=O; 414.9
C-O: CC(=O)NCOC=C[O] + C[C]=O; 271.2
C-C: CC(=O)NCOC=CO[C]=O + [CH3]; 398.8
C-H: [CH2]C(=O)NCOC=COC(C)=O + [H]; 412.0
N-H: CC(=O)[N]COC=COC(C)=O + [H]; 457.5
C-H: CC(=O)N[CH]OC=COC(C)=O + [H]; 406.3
C-H: CC(=O)NCO[C]=COC(C)=O + [H]; 459.6
C-H: CC(=O)NCOC=[C]OC(C)=O + [H]; 472.5
C-H: [CH2]C(=O)OC=COCNC(C)=O + [H]; 410.6

Cc1ccc(C(F)C[N+](=O)[O-])cc1:

C-C: [CH3] + O=[N+]([O-])CC(F)c1cc[c]cc1; 434.8
C-C: Cc1cc[c]cc1 + O=[N+]([O-])C[CH]F; 435.9
C-F: Cc1ccc([CH]C[N+](=O)[O-])cc1 + [F]; 421.1
C-C: Cc1ccc([CH]F)cc1 + [CH2][N+](=O)[O-]; 329.5
C-H: [CH2]c1ccc(C(F)C[N+](=O)[O-])cc1 + [H]; 375.5
C-H: Cc1[c]cc(C(F)C[N+](=O)[O-])cc1 + [H]; 472.8
C-H: Cc1c[c]c(C(F)C[N+](=O)[O-])cc1 + [H]; 472.3
C-H: Cc1ccc([C](F)C[N+](=O)[O-])cc1 + [H]; 369.6
C-H: Cc1ccc(C(F)[CH][N+](=O)[O-])cc1 + [H]; 414.8
C-N: [CH2]C(F)c1ccc(C)cc1 + O=[N+][O-]; 257.1

CC(=O)OCNC(=O)CC=O:

C-C: [CH3] + O=[C]OCNC(=O)CC=O; 400.4
C-O: C[C]=O + [O]CNC(=O)CC=O; 417.1
C-O: CC([O])=O + [CH2]NC(=O)CC=O; 352.1
C-N: [CH2]OC(C)=O + [NH]C(=O)CC=O; 418.3
C-N: CC(=O)OC[NH] + O=[C]CC=O; 417.8
C-C: CC(=O)OCN[C]=O + [CH2]C=O; 335.7
C-C: [CH2]C(=O)NCOC(C)=O + [CH]=O; 328.9
C-H: [CH2]C(=O)OCNC(=O)CC=O + [H]; 412.4
C-H: CC(=O)O[CH]NC(=O)CC=O + [H]; 407.4
N-H: CC(=O)OC[N]C(=O)CC=O + [H]; 463.5
C-H: CC(=O)OCNC(=O)[CH]C=O + [H]; 380.7
C-H: CC(=O)OCNC(=O)C[C]=O + [H]; 375.1

ClCCCCCC1CC1:

C-Cl: [Cl] + [CH2]CCCCC1CC1; 356.1
C-C: [CH2]Cl + [CH2]CCCC1CC1; 371.0
C-C: [CH2]CCl + [CH2]CCC1CC1; 372.4
C-C: [CH2]CCCl + [CH2]CC1CC1; 373.7
C-C: [CH2]CCCCl + [CH2]C1CC1; 360.4
C-C: [CH2]CCCCCl + [CH]1CC1; 411.3
C-H: Cl[CH]CCCCC1CC1 + [H]; 407.9
C-H: ClC[CH]CCCC1CC1 + [H]; 409.7
C-H: ClCC[CH]CCC1CC1 + [H]; 415.2
C-H: ClCCC[CH]CC1CC1 + [H]; 414.4
C-H: ClCCCC[CH]C1CC1 + [H]; 405.8
C-H: ClCCCCC[C]1CC1 + [H]; 444.2
C-H: ClCCCCCC1[CH]C1 + [H]; 455.1

CC(=O)OC1CCCC(CO)C1:

C-C: [CH3] + O=[C]OC1CCCC(CO)C1; 391.4
C-O: C[C]=O + [O]C1CCCC(CO)C1; 421.2
C-O: CC([O])=O + OCC1C[CH]CCC1; 380.4
C-C: CC(=O)OC1C[CH]CCC1 + [CH2]O; 359.2
C-O: [CH2]C1CCCC(OC(C)=O)C1 + [OH]; 394.3
C-H: [CH2]C(=O)OC1CCCC(CO)C1 + [H]; 411.9
C-H: CC(=O)O[C]1CCCC(CO)C1 + [H]; 416.1
C-H: CC(=O)OC1[CH]CCC(CO)C1 + [H]; 419.8
C-H: CC(=O)OC1C[CH]CC(CO)C1 + [H]; 414.4
C-H: CC(=O)OC1CC[CH]C(CO)C1 + [H]; 417.0
C-H: CC(=O)OC1CCC[C](CO)C1 + [H]; 408.2
C-H: CC(=O)OC1CCCC([CH]O)C1 + [H]; 398.2
O-H: CC(=O)OC1CCCC(C[O])C1 + [H]; 437.0
C-H: CC(=O)OC1[CH]C(CO)CCC1 + [H]; 420.7